Proton affinities (calculated, gas phase, 298.15 K, ±0.4 kcal/mol)

NCOC(=O)C[N+](=O)[O-]

ion formed,atom,proton affinity (kcal/mol)
[NH3+]COC(=O)C[N+](=O)[O-],N,206.9

O=C(CBr)OCBr

ion formed,atom,proton affinity (kcal/mol)
[OH+]=C(CBr)OCBr,O,189.4
O=C(CBr)[OH+]CBr,O,170.6

O=C(CBr)OCCl

ion formed,atom,proton affinity (kcal/mol)
[OH+]=C(CBr)OCCl,O,189.1
O=C(CBr)[OH+]CCl,O,170.3

O=C(CBr)OCF

ion formed,atom,proton affinity (kcal/mol)
[OH+]=C(CBr)OCF,O,188.0
O=C(CBr)[OH+]CF,O,169.1